Conformers, calculated (isolated molecules, atoms numbered as in the SMILES, hydrogens last, ±0.4 kJ/mol)

**C[C@H]1[C@H](Sc2ncno2)CSC[C@H]1C=O**

conformer: shape, ΔE (kJ/mol)
1: C2-C3-S4-C5 81°; C3-S4-C5-N6 -1°; C12-C13-C14-O15 -2°; C1 on C2 axial; S4 on C3 axial; C14 on C13 equatorial, 0.0
2: C2-C3-S4-C5 81°; C3-S4-C5-N6 1°; C12-C13-C14-O15 142°; C1 on C2 axial; S4 on C3 axial; C14 on C13 equatorial, 4.6
3: C2-C3-S4-C5 156°; C3-S4-C5-N6 0°; C12-C13-C14-O15 -1°; C1 on C2 axial; S4 on C3 axial; C14 on C13 equatorial, 7.0
4: C2-C3-S4-C5 80°; C3-S4-C5-N6 -177°; C12-C13-C14-O15 141°; C1 on C2 axial; S4 on C3 axial; C14 on C13 equatorial, 10.6
5: C2-C3-S4-C5 -63°; C3-S4-C5-N6 1°; C12-C13-C14-O15 1°, 17.7

**C[C@H]1[C@H](C[C@H](O)C(C)(C)C)c2ccccc2[C@]1(Cl)C(F)F**

1: C2-C3-C4-C5 152°; C3-C4-C5-O6 -72°; C4-C5-O6-H30 166°; C4-C5-C7-C8 -70°; C16-C17-C19-F20 60°, 0.0
2: C2-C3-C4-C5 -53°; C3-C4-C5-O6 -67°; C4-C5-O6-H30 51°; C4-C5-C7-C8 59°; C16-C17-C19-F20 -57°, 1.4
3: C2-C3-C4-C5 152°; C3-C4-C5-O6 -64°; C4-C5-O6-H30 -59°; C4-C5-C7-C8 -179°; C16-C17-C19-F20 -58°, 4.2
4: C2-C3-C4-C5 -68°; C3-C4-C5-O6 -95°; C4-C5-O6-H30 69°; C4-C5-C7-C8 -65°; C16-C17-C19-F20 66°, 4.4
5: C2-C3-C4-C5 -45°; C3-C4-C5-O6 -55°; C4-C5-O6-H30 168°; C4-C5-C7-C8 -62°; C16-C17-C19-F20 -175°, 5.1

**C[C@H]1[C@H](C[C@H](O)C(C)(C)C)c2ccccc2[C@@]1(Cl)C(F)F**

1: C2-C3-C4-C5 -53°; C3-C4-C5-O6 -69°; C4-C5-O6-H30 49°; C4-C5-C7-C8 178°; C16-C17-C19-F20 -57°, 0.0
2: C2-C3-C4-C5 63°; C3-C4-C5-O6 -84°; C4-C5-O6-H30 176°; C4-C5-C7-C8 -69°; C16-C17-C19-F20 -57°, 1.7
3: C2-C3-C4-C5 154°; C3-C4-C5-O6 -70°; C4-C5-O6-H30 168°; C4-C5-C7-C8 173°; C16-C17-C19-F20 -176°, 3.8
4: C2-C3-C4-C5 -44°; C3-C4-C5-O6 -56°; C4-C5-O6-H30 171°; C4-C5-C7-C8 -63°; C16-C17-C19-F20 -56°, 5.0

**C[C@H]1[C@H](C[C@@H](O)C(C)(C)C)c2ccccc2[C@@]1(Cl)C(F)F**

1: C2-C3-C4-C5 -56°; C3-C4-C5-O6 85°; C4-C5-O6-H30 -169°; C4-C5-C7-C8 68°; C16-C17-C19-F20 61°, 0.0
2: C2-C3-C4-C5 -57°; C3-C4-C5-O6 84°; C4-C5-O6-H30 -170°; C4-C5-C7-C8 -174°; C16-C17-C19-F20 63°, 4.6
3: C2-C3-C4-C5 137°; C3-C4-C5-O6 59°; C4-C5-O6-H30 -167°; C4-C5-C7-C8 -60°; C16-C17-C19-F20 -57°, 5.3
4: C2-C3-C4-C5 61°; C3-C4-C5-O6 50°; C4-C5-O6-H30 58°; C4-C5-C7-C8 174°; C16-C17-C19-F20 60°, 6.9
5: C2-C3-C4-C5 -55°; C3-C4-C5-O6 81°; C4-C5-O6-H30 60°; C4-C5-C7-C8 64°; C16-C17-C19-F20 -178°, 9.4

**C[C@H]1[C@H](C[C@]2(N)CC[C@H](NO)N2)CNC[C@@H]1B(O)O**

1: C2-C3-C4-C5 173°; C3-C4-C5-N6 -46°; C4-C5-N6-H27 -54°; C8-C9-N10-O11 75°; C9-N10-O11-H35 -123°; C1 on C2 equatorial; C4 on C3 equatorial; B17 on C16 equatorial, 0.0
2: C2-C3-C4-C5 169°; C3-C4-C5-N6 76°; C4-C5-N6-H27 70°; C8-C9-N10-O11 160°; C9-N10-O11-H35 112°; C1 on C2 equatorial; C4 on C3 equatorial; B17 on C16 equatorial, 12.0
3: C2-C3-C4-C5 -58°; C3-C4-C5-N6 -161°; C4-C5-N6-H27 -48°; C8-C9-N10-O11 -66°; C9-N10-O11-H35 -43°; C1 on C2 equatorial; C4 on C3 equatorial; B17 on C16 equatorial; hydrogen bond O11-H···N12 2.12 Å, 13.5
4: C2-C3-C4-C5 169°; C3-C4-C5-N6 -48°; C4-C5-N6-H27 67°; C8-C9-N10-O11 161°; C9-N10-O11-H35 113°; C1 on C2 equatorial; C4 on C3 equatorial; B17 on C16 equatorial, 13.6

**C[C@H]1[C@H](C[C@@]2(N)CC[C@@H](NO)N2)CNC[C@H]1B(O)O**

1: C2-C3-C4-C5 130°; C3-C4-C5-N6 63°; C4-C5-N6-H27 -62°; C8-C9-N10-O11 -53°; C9-N10-O11-H35 -127°; C1 on C2 equatorial; C4 on C3 equatorial; B17 on C16 axial; hydrogen bond O18-H···N14 1.90 Å, 0.0
2: C2-C3-C4-C5 81°; C3-C4-C5-N6 64°; C4-C5-N6-H27 50°; C8-C9-N10-O11 -173°; C9-N10-O11-H35 -108°; C1 on C2 axial; C4 on C3 axial; B17 on C16 equatorial; hydrogen bond O11-H···O19 2.08 Å, 21.2